Computed geometry (isolated molecules, Å, at the energy minimum)

**CC(=O)N/C=C/OCC(C)C, C8H15NO2**

26
CC(=O)N/C=C/OCC(C)C C8H15NO2
C 1.789 2.470 4.128
C 1.388 1.393 3.152
O 1.645 0.218 3.339
N 0.712 1.826 2.049
C 0.266 0.938 1.059
C -0.438 1.358 0.004
O -0.914 0.595 -1.010
C -0.606 -0.789 -0.941
C -1.217 -1.483 -2.140
C -0.967 -2.981 -2.030
C -0.660 -0.927 -3.443
H 1.583 3.475 3.768
H 2.851 2.369 4.334
H 1.252 2.308 5.061
H 0.528 2.807 1.949
H 0.546 -0.085 1.246
H -0.701 2.398 -0.134
H 0.483 -0.919 -0.935
H -1.004 -1.204 -0.009
H -2.294 -1.299 -2.108
H -1.365 -3.388 -1.100
H -1.436 -3.511 -2.858
H 0.102 -3.195 -2.062
H -0.841 0.143 -3.525
H 0.417 -1.096 -3.496
H -1.119 -1.422 -4.298

Rotational constants (GHz): 2.879, 0.362, 0.332

**CC(=O)N/C=C\OCC(C)C, C8H15NO2**

26
CC(=O)N/C=C\OCC(C)C C8H15NO2
C -4.000 1.849 -0.166
C -3.517 0.552 0.434
O -4.275 -0.355 0.718
N -2.169 0.472 0.647
C -1.569 -0.646 1.223
C -0.250 -0.714 1.404
O 0.542 0.346 1.060
C 1.897 -0.005 0.801
C 2.078 -0.783 -0.492
C 1.522 -0.009 -1.679
C 3.555 -1.103 -0.678
H -4.661 2.332 0.550
H -3.192 2.530 -0.422
H -4.580 1.623 -1.056
H -1.576 1.245 0.403
H -2.239 -1.432 1.526
H 0.230 -1.568 1.860
H 2.435 0.942 0.748
H 2.290 -0.576 1.649
H 1.523 -1.721 -0.398
H 0.462 0.206 -1.548
H 1.643 -0.579 -2.599
H 2.050 0.939 -1.797
H 4.137 -0.184 -0.772
H 3.952 -1.669 0.165
H 3.713 -1.689 -1.582

Rotational constants (GHz): 2.505, 0.419, 0.394

**C[Si](C)(C)C[C@@](O)(C#N)CC(=O)O, C8H15NO3Si**

28
C[Si](C)(C)C[C@@](O)(C#N)CC(=O)O C8H15NO3Si
C 0.858 2.521 0.714
Si -0.613 1.399 0.502
C -1.484 1.769 -1.107
C -1.809 1.630 1.920
C -0.115 -0.431 0.552
C 1.112 -0.829 -0.277
O 1.123 -0.217 -1.553
C 2.333 -0.361 0.414
N 3.279 -0.047 0.999
C 1.249 -2.356 -0.411
C 0.127 -2.959 -1.209
O -0.570 -2.367 -1.999
O -0.010 -4.268 -0.967
H 1.402 2.313 1.635
H 1.557 2.420 -0.117
H 0.523 3.560 0.747
H -2.269 1.040 -1.314
H -0.783 1.761 -1.940
H -1.951 2.755 -1.069
H -2.190 2.652 1.943
H -1.330 1.432 2.880
H -2.667 0.961 1.830
H 0.047 -0.733 1.591
H -0.975 -1.001 0.189
H 0.403 -0.634 -2.046
H 1.289 -2.829 0.568
H 2.179 -2.594 -0.931
H -0.716 -4.588 -1.545

Rotational constants (GHz): 0.966, 0.467, 0.385

**C[C@@H](F)Cl, C2H4ClF**

8
C[C@@H](F)Cl C2H4ClF
C -0.641 0.233 -0.436
C 0.600 -0.248 0.258
F 1.570 0.712 0.187
Cl 0.282 -0.591 1.974
H -1.418 -0.524 -0.381
H -0.407 0.436 -1.479
H -0.994 1.145 0.039
H 1.008 -1.162 -0.163

Rotational constants (GHz): 9.100, 4.692, 3.354

**C=CC[C@@H](CC=O)CCO, C8H14O2**

24
C=CC[C@@H](CC=O)CCO C8H14O2
C 3.169 0.414 0.452
C 2.230 -0.454 0.077
C 1.027 -0.806 0.893
C -0.297 -0.476 0.192
C -1.458 -0.960 1.048
C -2.801 -0.913 0.380
O -3.003 -0.535 -0.752
C -0.421 1.023 -0.127
C -0.100 1.365 -1.574
O -0.883 0.631 -2.499
H 4.018 0.634 -0.179
H 3.110 0.926 1.404
H 2.318 -0.946 -0.886
H 1.071 -0.281 1.851
H 1.046 -1.878 1.112
H -0.332 -1.026 -0.752
H -1.538 -0.380 1.976
H -1.312 -1.997 1.371
H -3.647 -1.264 0.995
H -1.436 1.368 0.083
H 0.246 1.598 0.521
H 0.943 1.138 -1.793
H -0.244 2.439 -1.725
H -1.707 0.379 -2.068

Rotational constants (GHz): 1.840, 0.884, 0.659

**CCc1cnccc1C(C)(C)C, C11H17N**

29
CCc1cnccc1C(C)(C)C C11H17N
C 2.940 0.547 0.124
C 1.977 -0.522 -0.395
C 0.852 -0.789 0.578
C 1.214 -1.539 1.702
N 0.423 -1.860 2.722
C -0.831 -1.414 2.637
C -1.308 -0.678 1.565
C -0.479 -0.340 0.490
C -1.049 0.444 -0.697
C -2.502 0.863 -0.455
C -1.048 -0.440 -1.952
C -0.261 1.737 -0.941
H 3.749 0.718 -0.585
H 3.377 0.240 1.072
H 2.424 1.492 0.290
H 1.608 -0.240 -1.375
H 2.530 -1.453 -0.535
H 2.233 -1.906 1.769
H -1.487 -1.661 3.462
H -2.342 -0.371 1.584
H -2.597 1.505 0.421
H -3.160 0.004 -0.331
H -2.853 1.425 -1.321
H -1.465 0.117 -2.793
H -0.053 -0.777 -2.231
H -1.666 -1.323 -1.790
H -0.739 2.306 -1.740
H 0.769 1.561 -1.233
H -0.258 2.355 -0.042

Rotational constants (GHz): 1.158, 0.886, 0.590